Conformers of N/C(O)=C/C(=O)CC1CCC1 (calculated, isolated molecules, atoms numbered as in the SMILES, hydrogens last, ±0.1 kcal/mol)

conformer  shape                                                                                                                        relative energy (kcal/mol)
1          H12-N1-C2-O3 169°; N1-C2-O3-H14 178°; C2-C4-C5-O6 0°; C4-C5-C7-C8 -114°; C5-C7-C8-C9 175°; hydrogen bond O3-H···O6 1.48 Å    0.00
2          H12-N1-C2-O3 -168°; N1-C2-O3-H14 -178°; C2-C4-C5-O6 0°; C4-C5-C7-C8 -102°; C5-C7-C8-C9 -67°; hydrogen bond O3-H···O6 1.48 Å  0.37
3          H12-N1-C2-O3 -169°; N1-C2-O3-H14 -178°; C2-C4-C5-O6 0°; C4-C5-C7-C8 104°; C5-C7-C8-C9 59°; hydrogen bond O3-H···O6 1.48 Å    0.74
4          H12-N1-C2-O3 -11°; N1-C2-O3-H14 -179°; C2-C4-C5-O6 0°; C4-C5-C7-C8 -98°; C5-C7-C8-C9 52°; hydrogen bond O3-H···O6 1.48 Å     0.75
5          H12-N1-C2-O3 13°; N1-C2-O3-H14 178°; C2-C4-C5-O6 1°; C4-C5-C7-C8 83°; C5-C7-C8-C9 70°; hydrogen bond O3-H···O6 1.50 Å        0.88